**Bond strengths (calculated, isolated molecules, 298.15 K, ±2 kJ/mol)**

CN(C)C1CCCC1C(F)(F)F:

bond: radicals formed; bond dissociation enthalpy (kJ/mol)
- C-N: C[N]C + FC(F)(F)C1[CH]CCC1; 321.0
- C-N: methyl radical ([CH3]) + C[N]C1CCCC1C(F)(F)F; 323.6
- C-H: CN(C)[C]1CCCC1C(F)(F)F + hydrogen atom ([H]); 377.5
- C-H: [CH2]N(C)C1CCCC1C(F)(F)F + hydrogen atom ([H]); 392.1
- C-H: CN(C)C1C[CH]CC1C(F)(F)F + hydrogen atom ([H]); 410.4
- C-H: CN(C)C1[CH]CCC1C(F)(F)F + hydrogen atom ([H]); 411.6
- C-H: CN(C)C1CC[CH]C1C(F)(F)F + hydrogen atom ([H]); 414.7
- C-C: CN(C)C1[CH]CCC1 + F[C](F)F; 415.0
- C-H: CN(C)C1CCC[C]1C(F)(F)F + hydrogen atom ([H]); 415.1
- C-F: CN(C)C1CCCC1[C](F)F + fluorine atom ([F]); 533.9

CSc1cccc(S(=O)(=O)NCC(C)(C)C)c1:

- C-S: methyl radical ([CH3]) + CC(C)(C)CNS(=O)(=O)c1cccc([S])c1; 289.1
- N-S: CSc1cccc([S](=O)=O)c1 + CC(C)(C)C[NH]; 311.7
- C-C: [CH2]NS(=O)(=O)c1cccc(SC)c1 + tert-butyl radical (C[C](C)C); 349.5
- C-S: CSc1c[c]ccc1 + CC(C)(C)CN[S](=O)=O; 357.3
- C-S: C[S] + CC(C)(C)CNS(=O)(=O)c1c[c]ccc1; 364.9
- C-C: CSc1cccc(S(=O)(=O)NC[C](C)C)c1 + methyl radical ([CH3]); 368.7
- C-N: CSc1cccc(S([NH])(=O)=O)c1 + [CH2]C(C)(C)C; 382.1
- C-H: [CH2]Sc1cccc(S(=O)(=O)NCC(C)(C)C)c1 + hydrogen atom ([H]); 395.4
- C-H: CSc1cccc(S(=O)(=O)N[CH]C(C)(C)C)c1 + hydrogen atom ([H]); 398.9
- N-H: CSc1cccc(S(=O)(=O)[N]CC(C)(C)C)c1 + hydrogen atom ([H]); 426.4
- C-H: [CH2]C(C)(C)CNS(=O)(=O)c1cccc(SC)c1 + hydrogen atom ([H]); 429.7
- C-H: CSc1[c]ccc(S(=O)(=O)NCC(C)(C)C)c1 + hydrogen atom ([H]); 472.8
- C-H: CSc1c[c]cc(S(=O)(=O)NCC(C)(C)C)c1 + hydrogen atom ([H]); 472.8
- C-H: CSc1[c]c(S(=O)(=O)NCC(C)(C)C)ccc1 + hydrogen atom ([H]); 474.7
- C-H: CSc1cc[c]c(S(=O)(=O)NCC(C)(C)C)c1 + hydrogen atom ([H]); 480.7